Calculated positions (Å) and forces (eV/Å, ±0.009), distorted molecules. Atoms in the order of the SMILES, hydrogens last

# O=[N+]([O-])c1ccc(/C=C/C=C/C=C/Br)cc1

Energy above the relaxed shape: 2.12 eV

atom x y z Fx Fy Fz
O1 -1.59 -4.48 -3.62 -0.04 0.18 -0.08
N2 -2.25 -3.45 -3.61 -0.13 -0.05 0.38
O3 -3.26 -3.27 -4.29 0.08 0.16 -0.01
C4 -1.84 -2.37 -2.69 1.34 -0.02 0.10
C5 -0.67 -2.61 -1.92 0.48 -1.21 0.36
C6 -0.19 -1.68 -0.99 -8.61 2.10 -5.27
C7 -0.97 -0.48 -0.87 1.90 0.21 -0.34
C8 -0.45 0.66 -0.02 -4.21 0.67 -1.28
C9 0.54 0.69 0.85 2.92 -5.29 -1.51
C10 0.89 1.70 1.69 -4.01 4.05 -1.07
C11 1.93 1.79 2.43 3.43 -1.30 1.76
C12 2.34 2.83 3.30 -4.30 2.44 -1.33
C13 3.31 2.81 4.14 3.43 0.83 2.42
Br14 3.83 4.35 5.24 -0.56 -1.06 -0.74
C15 -2.08 -0.26 -1.71 0.54 -0.24 0.28
C16 -2.54 -1.16 -2.68 4.51 -1.77 3.68
H17 -0.13 -3.61 -1.97 -0.93 1.32 -0.31
H18 0.57 -1.79 -0.46 6.49 -1.30 4.39
H19 -1.16 1.56 -0.02 1.09 -1.21 -0.03
H20 1.29 -0.23 0.80 -1.53 1.72 0.35
H21 0.15 2.55 1.58 1.05 -0.63 0.63
H22 2.60 0.95 2.45 0.46 -0.84 -0.14
H23 1.62 3.67 3.28 0.76 -0.19 0.16
H24 4.05 2.04 4.21 0.07 -0.21 0.15
H25 -2.57 0.67 -1.56 -0.60 0.81 -0.10
H26 -3.37 -1.14 -3.22 -3.65 0.84 -2.45

# CO[C@@](O)(C=O)CC(F)F

Energy above the relaxed shape: 0.30 eV

atom x y z Fx Fy Fz
C1 -1.80 0.89 1.12 0.04 0.01 0.02
O2 -0.49 0.86 0.56 -0.01 0.11 0.15
C3 0.00 -0.43 0.30 -0.19 0.27 -0.99
O4 -0.07 -1.26 1.40 -0.15 0.02 -0.43
C5 -0.86 -0.99 -0.90 -0.48 -4.67 5.49
O6 -1.45 -2.07 -0.66 1.10 2.61 -1.27
C7 1.47 -0.26 -0.09 0.02 0.01 0.09
C8 1.74 0.85 -1.06 0.05 0.01 0.06
F9 3.08 0.94 -1.27 -0.03 0.00 -0.01
F10 1.17 0.58 -2.27 -0.04 -0.02 -0.03
H11 -2.04 1.94 1.25 0.00 0.01 0.00
H12 -2.53 0.45 0.45 -0.01 -0.02 -0.01
H13 -1.82 0.38 2.08 0.00 0.00 -0.02
H14 -0.71 -1.96 1.19 -0.03 0.00 -0.08
H15 -0.91 -0.47 -1.76 -0.32 1.65 -2.98
H16 1.86 -1.19 -0.50 0.00 0.00 0.01
H17 2.00 -0.04 0.84 0.04 0.02 0.01
H18 1.37 1.83 -0.74 0.01 -0.01 -0.01

# COC[C@@H]1C(=O)N[C@@H]1C(F)(F)F

Energy above the relaxed shape: 1.56 eV

atom x y z Fx Fy Fz
C1 2.00 1.26 -1.80 2.52 -5.96 -2.49
O2 1.42 0.12 -1.13 -1.08 1.37 -0.18
C3 -0.02 0.28 -1.12 1.53 -0.33 -1.47
C4 -0.56 -0.88 -0.42 -2.47 1.55 3.01
C5 -2.18 -0.76 -0.10 6.54 -0.56 0.82
O6 -3.11 -0.71 -0.74 -6.05 0.29 -4.08
N7 -1.95 -0.75 1.19 0.64 -0.75 5.51
C8 -0.49 -0.90 1.16 1.72 -2.84 0.51
C9 0.28 0.16 1.99 -0.91 -0.73 -2.40
F10 1.58 0.04 1.94 1.00 -0.58 -0.12
F11 -0.10 0.05 3.21 -0.62 -0.31 2.72
F12 -0.01 1.37 1.59 -0.38 1.46 -0.52
H13 1.83 2.12 -1.35 -0.76 3.68 2.00
H14 3.10 0.94 -1.80 -1.20 1.11 0.03
H15 1.70 1.24 -2.87 -0.08 0.32 0.61
H16 -0.37 0.18 -2.16 -0.03 0.30 -0.14
H17 -0.28 1.28 -0.77 -0.17 -0.37 0.35
H18 -0.33 -1.83 -0.81 0.54 -1.09 -0.83
H19 -2.54 -0.96 2.06 0.85 0.66 -2.19
H20 -0.02 -1.99 1.60 -1.60 2.78 -1.12